Deprotonation enthalpies (computed, isolated molecules, 298.15 K, ±2 kJ/mol):

**C=NC(=O)CCC(=O)O**

ion formed: atom | deprotonation enthalpy (kJ/mol)
- C=NC(=O)CCC(=O)[O-]: O | 1410
- C=NC(=O)[CH-]CC(=O)O: C | 1415
- C=NC(=O)C[CH-]C(=O)O: C | 1498

**COC(O)CB(O)O**

- COC(O)CB([O-])O: O | 1504

**C=CC=CC(=O)CCO**

- C=CC=CC(=O)[CH-]CO: C | 1468
- C=CC=CC(=O)CC[O-]: O | 1529

**CC(N)CCCl**

- CC([NH-])CCCl: N | 1614